Conformers, calculated (isolated molecules, atoms numbered as in the SMILES, hydrogens last, ±0.4 kJ/mol)

NC[C@@H]1CCC[C@H](Cl)N1:

conformer: shape | ΔE (kJ/mol)
- 1: H10-N1-C2-C3 150°; N1-C2-C3-C4 174°; C2 on C3 equatorial; Cl8 on C7 equatorial | 0.0
- 2: H10-N1-C2-C3 -70°; N1-C2-C3-C4 60°; C2 on C3 equatorial; Cl8 on C7 equatorial | 2.2
- 3: H10-N1-C2-C3 -54°; N1-C2-C3-C4 -171°; C2 on C3 equatorial; Cl8 on C7 equatorial | 3.5
- 4: H10-N1-C2-C3 68°; N1-C2-C3-C4 -175°; C2 on C3 equatorial; Cl8 on C7 equatorial | 4.1
- 5: H10-N1-C2-C3 169°; N1-C2-C3-C4 -66°; C2 on C3 equatorial; Cl8 on C7 equatorial | 4.2

NC[C@@H]1CCC[C@H](N)N1:

- 1: H10-N1-C2-C3 -167°; N1-C2-C3-C4 -178°; C6-C7-N8-H22 -68°; C2 on C3 equatorial; N8 on C7 equatorial | 0.0
- 2: H10-N1-C2-C3 -167°; N1-C2-C3-C4 -177°; C6-C7-N8-H22 61°; C2 on C3 equatorial; N8 on C7 equatorial | 2.2
- 3: H10-N1-C2-C3 -171°; N1-C2-C3-C4 -172°; C6-C7-N8-H22 57°; C2 on C3 equatorial; N8 on C7 equatorial | 5.7
- 4: H10-N1-C2-C3 45°; N1-C2-C3-C4 61°; C6-C7-N8-H22 -69°; C2 on C3 equatorial; N8 on C7 equatorial | 5.8
- 5: H10-N1-C2-C3 172°; N1-C2-C3-C4 58°; C6-C7-N8-H22 -68°; C2 on C3 equatorial; N8 on C7 equatorial | 6.5

NC[C@@H]1CCC[C@H]([N+](=O)[O-])N1:

- 1: H12-N1-C2-C3 -161°; N1-C2-C3-C4 -179°; C6-C7-N8-O9 17°; C2 on C3 equatorial; N8 on C7 equatorial | 0.0
- 2: H12-N1-C2-C3 -88°; N1-C2-C3-C4 64°; C6-C7-N8-O9 92°; C2 on C3 equatorial; N8 on C7 equatorial | 4.0
- 3: H12-N1-C2-C3 68°; N1-C2-C3-C4 -174°; C6-C7-N8-O9 -83°; C2 on C3 equatorial; N8 on C7 equatorial | 5.0
- 4: H12-N1-C2-C3 165°; N1-C2-C3-C4 -66°; C6-C7-N8-O9 -168°; C2 on C3 equatorial; N8 on C7 equatorial | 7.1
- 5: H12-N1-C2-C3 78°; N1-C2-C3-C4 -63°; C6-C7-N8-O9 16°; C2 on C3 equatorial; N8 on C7 equatorial | 7.5

NC[C@@H]1CCC[C@@H](c2ccccc2)N1:

- 1: H15-N1-C2-C3 -169°; N1-C2-C3-C4 -178°; C6-C7-C8-C9 74°; C2 on C3 axial; C8 on C7 equatorial | 0.0
- 2: H15-N1-C2-C3 -166°; N1-C2-C3-C4 -176°; C6-C7-C8-C9 148°; C2 on C3 equatorial; C8 on C7 axial | 0.5
- 3: H15-N1-C2-C3 66°; N1-C2-C3-C4 -64°; C6-C7-C8-C9 72°; C2 on C3 axial; C8 on C7 equatorial | 7.0
- 4: H15-N1-C2-C3 45°; N1-C2-C3-C4 60°; C6-C7-C8-C9 -14°; C2 on C3 equatorial; C8 on C7 axial | 9.4